Reaction enthalpies from bond strengths (computed, gas phase, 298.15 K, bond dissociation enthalpies in kJ/mol, from a machine-learned potential, ±2 kJ/mol)

NC(C=O)C(=O)OCS + methane (C) -> methylamine (CN) + O=CCC(=O)OCS
Broken: N-C in NC(C=O)C(=O)OCS 335, C-H in methane (C) 438
Formed: N-C in methylamine (CN) 352, C-H in O=CCC(=O)OCS 389
ΔH = 773 - 741 = 32 kJ/mol